Calculated proton affinities of NCc1ccc(Cl)nc1 (gas phase, 298.15 K, ±0.5 kcal/mol)

ion formed,atom,proton affinity (kcal/mol)
NCc1ccc(Cl)[nH+]c1,N,221.7
[NH3+]Cc1ccc(Cl)nc1,N,212.5